Computed tautomeric equilibria (gas phase, 298.15 K, ±3 kJ/mol)

| tautomer A | tautomer B | ΔH (A to B) (kJ/mol) | ΔG (A to B) (kJ/mol) | B at equilibrium (%) |
| --- | --- | --- | --- | --- |
| CC(C)(C)c1cccc(OCC(=O)O)c1 | CC(C)(C)c1cccc(OC=C(O)O)c1 | 95 | 93 | <1 |
| N#Cc1ccc(C2C(=O)OCC2N)cc1 | N#Cc1ccc(C2=C(O)OCC2N)cc1 | 69 | 68 | <1 |
| N#CCNC(=O)OCCl | N#CCN=C(O)OCCl | 80 | 81 | <1 |